A distorted molecule: calculated positions (Å) and forces (eV/Å, ±0.009); atoms in the order of the SMILES, hydrogens last

## C=C/C=C(/C(=O)c1ccco1)C(C)(C)C

Energy above the relaxed shape: 4.745 eV

Positions:
C1 2.755 -2.575 -0.517
C2 1.830 -1.641 -0.927
C3 1.201 -0.647 0.152
C4 0.350 0.357 -0.230
C5 0.047 1.138 1.047
O6 0.285 2.342 1.088
C7 -0.533 0.491 2.218
C8 -0.951 -0.717 2.500
C9 -1.504 -0.949 3.657
C10 -1.235 0.494 4.207
O11 -0.649 1.191 3.398
C12 -0.380 0.726 -1.546
C13 0.780 1.317 -2.293
C14 -1.277 1.821 -1.308
C15 -0.982 -0.464 -2.125
H16 2.999 -2.850 0.522
H17 3.209 -3.233 -1.238
H18 1.707 -1.424 -1.966
H19 1.660 -0.759 1.106
H20 -0.947 -1.553 1.610
H21 -1.791 -1.554 4.337
H22 -1.383 0.865 5.253
H23 0.430 1.615 -3.325
H24 1.454 0.509 -2.736
H25 1.246 2.202 -2.064
H26 -0.892 2.781 -0.888
H27 -2.123 1.459 -0.609
H28 -1.710 1.936 -2.313
H29 -0.356 -1.373 -2.409
H30 -1.430 -0.112 -3.202
H31 -1.805 -0.764 -1.613

Forces:
C1 -1.334 0.436 -0.314
C2 1.072 0.639 3.644
C3 0.496 -1.360 -5.172
C4 -0.260 -1.512 3.697
C5 -0.084 1.520 -0.525
O6 -0.001 -0.269 0.118
C7 1.736 2.507 -0.540
C8 -0.191 -7.362 -7.763
C9 1.613 9.766 2.379
C10 -3.306 -6.536 4.812
O11 2.015 4.053 -3.849
C12 5.320 0.016 2.981
C13 -0.271 -3.084 -5.993
C14 -4.149 1.086 0.852
C15 0.513 -0.392 -5.989
H16 -0.390 0.629 -0.465
H17 0.145 0.045 -0.275
H18 -0.234 -0.124 -0.325
H19 -0.174 0.142 0.741
H20 0.177 2.183 2.266
H21 -2.082 -4.841 3.441
H22 0.111 -0.219 -1.245
H23 -0.560 -0.006 0.563
H24 -0.096 1.027 1.452
H25 1.238 1.579 1.879
H26 0.014 -1.082 -0.566
H27 0.982 0.772 -0.998
H28 -0.377 0.775 0.420
H29 -0.500 1.474 0.794
H30 0.905 -0.824 2.224
H31 -2.333 -1.035 1.757